Reaction enthalpies from bond strengths (computed, gas phase, 298.15 K, bond dissociation enthalpies in kJ/mol, from a machine-learned potential, ±2 kJ/mol):

NCc1ccc(CN)o1 + N (ammonia) -> NCN + NCc1ccco1 (2-aminomethylfuran); broken C-C in NCc1ccc(CN)o1 437, N-H in N (ammonia) 449; formed C-N in NCN 342, C-H in NCc1ccco1 (2-aminomethylfuran) 501; ΔH 886 - 843 = 43 kJ/mol

NCc1ccc(CO)o1 + ClCl (chlorine) -> OCc1ccc(Cl)o1 + NCCl; broken C-C in NCc1ccc(CO)o1 438, Cl-Cl in ClCl (chlorine) 242; formed C-Cl in OCc1ccc(Cl)o1 423, C-Cl in NCCl 343; ΔH 680 - 766 = -86 kJ/mol

NCc1ccc(S)o1 + Br (hydrogen bromide) -> Sc1ccc(Br)o1 + CN (methylamine); broken C-C in NCc1ccc(S)o1 437, Br-H in Br (hydrogen bromide) 365; formed C-Br in Sc1ccc(Br)o1 358, C-H in CN (methylamine) 388; ΔH 802 - 746 = 56 kJ/mol